# Calculated conformers of C#CCS(=O)(=O)c1cc(OC(F)(F)F)nnn1 (gas phase, atoms numbered as in the SMILES, hydrogens last, ±0.1 kcal/mol)

conformer: shape, relative energy (kcal/mol)
1: C2-C3-S4-O5 172°; C3-S4-C7-C8 -132°; C8-C9-O10-C11 -180°; C9-O10-C11-F12 180°, 0.00
2: C2-C3-S4-O5 -172°; C3-S4-C7-C8 133°; C8-C9-O10-C11 2°; C9-O10-C11-F12 59°, 1.20
3: C2-C3-S4-O5 66°; C3-S4-C7-C8 138°; C8-C9-O10-C11 -177°; C9-O10-C11-F12 179°, 2.05